## Conformers (computed, isolated molecules, atoms numbered as in the SMILES, hydrogens last, machine-learned potential, ±0.1 kcal/mol)

### C[C@@H](C[Si](C)(C)c1cnc[nH]1)c1conn1

conformer: shape, relative energy (kcal/mol)
- 1: C1-C2-C3-Si4 -176°; C2-C3-Si4-C5 161°; C3-Si4-C7-C8 113°; C1-C2-C12-C13 -39°; hydrogen bond N11-H···N16 2.12 Å, 0.00
- 2: C1-C2-C3-Si4 -162°; C2-C3-Si4-C5 73°; C3-Si4-C7-C8 111°; C1-C2-C12-C13 110°, 0.93
- 3: C1-C2-C3-Si4 176°; C2-C3-Si4-C5 147°; C3-Si4-C7-C8 47°; C1-C2-C12-C13 122°, 1.81
- 4: C1-C2-C3-Si4 -171°; C2-C3-Si4-C5 38°; C3-Si4-C7-C8 -99°; C1-C2-C12-C13 -26°, 2.03
- 5: C1-C2-C3-Si4 -178°; C2-C3-Si4-C5 159°; C3-Si4-C7-C8 -109°; C1-C2-C12-C13 116°, 2.28

### C[C@@H](C[Si](C)(C)n1nc(C(N)=O)cc1P(C)C)O[C@@H]1CCOS1

- 1: C1-C2-C3-Si4 177°; C2-C3-Si4-C5 50°; C3-Si4-N7-N8 117°; N8-C9-C10-N11 -1°; C9-C10-N11-H36 -15°, 0.00
- 2: C1-C2-C3-Si4 174°; C2-C3-Si4-C5 -86°; C3-Si4-N7-N8 114°; N8-C9-C10-N11 1°; C9-C10-N11-H36 -1°, 2.94
- 3: C1-C2-C3-Si4 172°; C2-C3-Si4-C5 45°; C3-Si4-N7-N8 1°; N8-C9-C10-N11 0°; C9-C10-N11-H36 180°, 3.38
- 4: C1-C2-C3-Si4 -61°; C2-C3-Si4-C5 86°; C3-Si4-N7-N8 122°; N8-C9-C10-N11 0°; C9-C10-N11-H36 180°, 5.39
- 5: C1-C2-C3-Si4 -80°; C2-C3-Si4-C5 161°; C3-Si4-N7-N8 88°; N8-C9-C10-N11 1°; C9-C10-N11-H36 -179°, 6.41

### C[C@@H](C[Si](C)(C)n1nc(C(N)=O)cc1P(C)C)O[C@H]1CCOS1

- 1: C1-C2-C3-Si4 -84°; C2-C3-Si4-C5 162°; C3-Si4-N7-N8 4°; N8-C9-C10-N11 10°; C9-C10-N11-H36 171°, 0.00
- 2: C1-C2-C3-Si4 85°; C2-C3-Si4-C5 -49°; C3-Si4-N7-N8 119°; N8-C9-C10-N11 0°; C9-C10-N11-H36 1°, 2.01
- 3: C1-C2-C3-Si4 170°; C2-C3-Si4-C5 -84°; C3-Si4-N7-N8 114°; N8-C9-C10-N11 1°; C9-C10-N11-H36 -180°, 2.36
- 4: C1-C2-C3-Si4 -72°; C2-C3-Si4-C5 -14°; C3-Si4-N7-N8 -123°; N8-C9-C10-N11 -1°; C9-C10-N11-H36 1°, 3.19
- 5: C1-C2-C3-Si4 -62°; C2-C3-Si4-C5 -39°; C3-Si4-N7-N8 124°; N8-C9-C10-N11 0°; C9-C10-N11-H36 178°, 4.33

### C[C@@H](C[Si@@](C)(CO)c1cccnc1)c1cccc(C(F)F)n1

- 1: C1-C2-C3-Si4 176°; C2-C3-Si4-C5 162°; C3-Si4-C6-O7 -43°; Si4-C6-O7-H34 65°; C3-Si4-C8-C9 -119°; hydrogen bond O7-H···N22 2.09 Å, 0.00
- 2: C1-C2-C3-Si4 -169°; C2-C3-Si4-C5 55°; C3-Si4-C6-O7 176°; Si4-C6-O7-H34 -56°; C3-Si4-C8-C9 -47°, 0.60
- 3: C1-C2-C3-Si4 -180°; C2-C3-Si4-C5 161°; C3-Si4-C6-O7 -59°; Si4-C6-O7-H34 104°; C3-Si4-C8-C9 66°, 0.64
- 4: C1-C2-C3-Si4 -176°; C2-C3-Si4-C5 50°; C3-Si4-C6-O7 -58°; Si4-C6-O7-H34 -179°; C3-Si4-C8-C9 135°, 0.96
- 5: C1-C2-C3-Si4 -145°; C2-C3-Si4-C5 -174°; C3-Si4-C6-O7 72°; Si4-C6-O7-H34 -66°; C3-Si4-C8-C9 -121°; hydrogen bond O7-H···N22 1.87 Å, 1.15